Molecules in contact (computed, isolated molecules, best geometry found, against the relaxed molecules far apart, ±0.1 kcal/mol)

pair: interaction energy (kcal/mol)
CC(C)/C=C/S with CC(N)=O: -6.6